# Calculated proton affinities (gas phase, 298.15 K, from a machine-learned potential, ±2 kJ/mol)

## O=C(NC12CSCNC1CCN2)C1CC1

ion formed	atom	proton affinity (kJ/mol)
O=C(NC12CSCNC1CC[NH2+]2)C1CC1	N	973.1
O=C(NC12CSC[NH2+]C1CCN2)C1CC1	N	965.7
[OH+]=C(NC12CSCNC1CCN2)C1CC1	O	960.0
O=C(NC12C[SH+]CNC1CCN2)C1CC1	S	896.2

## C#CCC(CBr)=NC

ion formed	atom	proton affinity (kJ/mol)
C#CCC(CBr)=[NH+]C	N	928.6

## SCOCCl

ion formed	atom	proton affinity (kJ/mol)
[SH2+]COCCl	S	772.8
SC[OH+]CCl	O	750.8

## N#CCNC(=O)C(CN)CBr

ion formed	atom	proton affinity (kJ/mol)
N#CCNC(=O)C(C[NH3+])CBr	N	924.8

## N#Cc1ccc(N)cc1

ion formed	atom	proton affinity (kJ/mol)
[NH+]#Cc1ccc(N)cc1	N	855.4
N#Cc1ccc([NH3+])cc1	N	830.9

## CCC1CCOCC1C(=O)N(CO)c1ccccc1

ion formed	atom	proton affinity (kJ/mol)
CCC1CCOCC1C(=[OH+])N(CO)c1ccccc1	O	929.4

## CC(=O)NC1CCN(S(C)(=O)=O)C1

ion formed	atom	proton affinity (kJ/mol)
CC(=[OH+])NC1CCN(S(C)(=O)=O)C1	O	928.4
CC(=O)NC1CCN(S(C)(=O)=[OH+])C1	O	859.5

## O=C(S)C=CC(O)F

ion formed	atom	proton affinity (kJ/mol)
OC(F)C=CC(=[OH+])S	O	839.2
O=C([SH2+])C=CC(O)F	S	752.1

## CC(=O)OCNS(=O)(=O)c1cccc([N+](=O)[O-])c1

ion formed	atom	proton affinity (kJ/mol)
CC(=[OH+])OCNS(=O)(=O)c1cccc([N+](=O)[O-])c1	O	852.5
CC(=O)[OH+]CNS(=O)(=O)c1cccc([N+](=O)[O-])c1	O	781.9

## C=CCN=C=O

ion formed	atom	proton affinity (kJ/mol)
C=CC[NH+]=C=O	N	790.6
C=CCN=C=[OH+]	O	735.2

## COCC(=O)NCCO

ion formed	atom	proton affinity (kJ/mol)
COCC(=[OH+])NCCO	O	931.1

## C=CC#CCOC(F)(F)F

ion formed	atom	proton affinity (kJ/mol)
C=CC#CC[OH+]C(F)(F)F	O	707.7